Conformers (computed, gas phase, atoms numbered as in the SMILES, hydrogens last, machine-learned potential, ±0.004 eV):

CO/N=C/C=C/c1ccc(C#N)cc1:

conformer: shape | ΔE (eV)
1: C1-O2-N3-C4 180°; N3-C4-C5-C6 -180°; C5-C6-C7-C8 176° | 0.000
2: C1-O2-N3-C4 -177°; N3-C4-C5-C6 16°; C5-C6-C7-C8 -168° | 0.139

CO/N=C/C=C\c1ccc(C#N)cc1:

1: C1-O2-N3-C4 -179°; N3-C4-C5-C6 176°; C5-C6-C7-C8 -41° | 0.000
2: C1-O2-N3-C4 -180°; N3-C4-C5-C6 31°; C5-C6-C7-C8 152° | 0.188
3: C1-O2-N3-C4 -179°; N3-C4-C5-C6 33°; C5-C6-C7-C8 45° | 0.191
4: C1-O2-N3-C4 178°; N3-C4-C5-C6 -32°; C5-C6-C7-C8 141° | 0.191

CO/N=C\C=C\c1ccc(C#N)cc1:

1: C1-O2-N3-C4 180°; N3-C4-C5-C6 -179°; C5-C6-C7-C8 2° | 0.000
2: C1-O2-N3-C4 178°; N3-C4-C5-C6 2°; C5-C6-C7-C8 -169° | 0.115

C=C[C@@H](S/C=C/c1ccc(N)cc1)[N+](=O)[O-]:

1: C1-C2-C3-S4 119°; C2-C3-S4-C5 49°; C3-S4-C5-C6 -128°; C5-C6-C7-C8 -172°; C9-C10-N11-H25 -157° | 0.000
2: C1-C2-C3-S4 120°; C2-C3-S4-C5 50°; C3-S4-C5-C6 -133°; C5-C6-C7-C8 -177°; C9-C10-N11-H25 25° | 0.003
3: C1-C2-C3-S4 121°; C2-C3-S4-C5 -167°; C3-S4-C5-C6 132°; C5-C6-C7-C8 175°; C9-C10-N11-H25 26° | 0.019